Computed conformers (isolated molecules, atoms numbered as in the SMILES, hydrogens last, machine-learned potential, ±0.1 kcal/mol)

**O=C(N[C@@H]1CCO[C@@H]2CCCN[C@@H]12)[C@@H]1CCNC1**

conformer	shape	relative energy (kcal/mol)
1	O1-C2-N3-C4 0°; C2-N3-C4-C5 -169°; O1-C2-C14-C15 47°; hydrogen bond N12-H···O1 2.12 Å	0.00
2	O1-C2-N3-C4 7°; C2-N3-C4-C5 -72°; O1-C2-C14-C15 74°	1.09
3	O1-C2-N3-C4 -16°; C2-N3-C4-C5 68°; O1-C2-C14-C15 -120°; hydrogen bond N3-H···N17 2.10 Å	1.43
4	O1-C2-N3-C4 3°; C2-N3-C4-C5 57°; O1-C2-C14-C15 39°	1.75
5	O1-C2-N3-C4 6°; C2-N3-C4-C5 -145°; O1-C2-C14-C15 129°; hydrogen bond N12-H···O1 2.28 Å	2.38

**O=C(N[C@@H]1CCO[C@@H]2CCCN[C@H]12)[C@@H]1CCNC1**

conformer	shape	relative energy (kcal/mol)
1	O1-C2-N3-C4 -1°; C2-N3-C4-C5 -78°; O1-C2-C14-C15 48°; N3 on C4 equatorial; C9 on C8 equatorial; N12 on C13 axial; O7 on C8 axial; C4 on C13 equatorial	0.00
2	O1-C2-N3-C4 -2°; C2-N3-C4-C5 -77°; O1-C2-C14-C15 54°; N3 on C4 equatorial; C9 on C8 equatorial; N12 on C13 axial; O7 on C8 axial; C4 on C13 equatorial	0.02
3	O1-C2-N3-C4 -4°; C2-N3-C4-C5 -76°; O1-C2-C14-C15 60°; N3 on C4 equatorial; C9 on C8 equatorial; N12 on C13 axial; O7 on C8 axial; C4 on C13 equatorial	0.05
4	O1-C2-N3-C4 -2°; C2-N3-C4-C5 -79°; O1-C2-C14-C15 -136°; N3 on C4 equatorial; C9 on C8 equatorial; N12 on C13 axial; O7 on C8 axial; C4 on C13 equatorial	4.43
5	O1-C2-N3-C4 2°; C2-N3-C4-C5 -157°; O1-C2-C14-C15 -100°; N3 on C4 equatorial; C9 on C8 equatorial; N12 on C13 axial; O7 on C8 axial; C4 on C13 equatorial	6.46

**O=C(N[C@@H]1CCO[C@H]2CCCN[C@@H]21)[C@@H]1CCNC1**

conformer	shape	relative energy (kcal/mol)
1	O1-C2-N3-C4 10°; C2-N3-C4-C5 -74°; O1-C2-C14-C15 39°; N3 on C4 axial; C9 on C8 equatorial; N12 on C13 equatorial; O7 on C8 equatorial; C4 on C13 equatorial	0.00
2	O1-C2-N3-C4 11°; C2-N3-C4-C5 -153°; O1-C2-C14-C15 27°; N3 on C4 axial; C9 on C8 equatorial; N12 on C13 equatorial; O7 on C8 equatorial; C4 on C13 equatorial	0.66
3	O1-C2-N3-C4 -2°; C2-N3-C4-C5 -108°; O1-C2-C14-C15 27°; N3 on C4 axial; C9 on C8 equatorial; N12 on C13 equatorial; O7 on C8 equatorial; C4 on C13 equatorial	3.39
4	O1-C2-N3-C4 177°; C2-N3-C4-C5 -133°; O1-C2-C14-C15 15°; N3 on C4 axial; C9 on C8 equatorial; N12 on C13 equatorial; O7 on C8 equatorial; C4 on C13 equatorial	4.30
5	O1-C2-N3-C4 -168°; C2-N3-C4-C5 -80°; O1-C2-C14-C15 43°; N3 on C4 axial; C9 on C8 equatorial; N12 on C13 equatorial; O7 on C8 equatorial; C4 on C13 equatorial	4.65

**O=C(N[C@@H]1CCO[C@H]2CCCN[C@@H]21)[C@H]1CCNC1**

conformer	shape	relative energy (kcal/mol)
1	O1-C2-N3-C4 10°; C2-N3-C4-C5 -153°; O1-C2-C14-C15 -78°; N3 on C4 axial; C9 on C8 equatorial; N12 on C13 equatorial; O7 on C8 equatorial; C4 on C13 equatorial	0.00
2	O1-C2-N3-C4 -5°; C2-N3-C4-C5 -84°; O1-C2-C14-C15 -42°; N3 on C4 axial; C9 on C8 equatorial; N12 on C13 equatorial; O7 on C8 equatorial; C4 on C13 equatorial	2.55
3	O1-C2-N3-C4 -3°; C2-N3-C4-C5 -83°; O1-C2-C14-C15 154°; N3 on C4 axial; C9 on C8 equatorial; N12 on C13 equatorial; O7 on C8 equatorial; C4 on C13 equatorial	4.28
4	O1-C2-N3-C4 -9°; C2-N3-C4-C5 -86°; O1-C2-C14-C15 120°; N3 on C4 axial; C9 on C8 equatorial; N12 on C13 equatorial; O7 on C8 equatorial; C4 on C13 equatorial	4.41
5	O1-C2-N3-C4 14°; C2-N3-C4-C5 -155°; O1-C2-C14-C15 122°; hydrogen bond N3-H···N17 2.10 Å	4.45